Calculated geometry (isolated molecules, Å, at the energy minimum)

**C=CCO/C=C/C=O, C6H8O2**

16
C6H8O2
C -2.736 -1.646 0.806
C 1.823 0.656 -0.168
C -0.689 -0.598 -0.117
H 2.922 2.521 -0.331
H -0.145 -1.066 -0.942
C 0.658 1.319 -0.270
H -2.684 -0.630 -1.032
H 0.644 2.396 -0.380
H 1.902 -0.414 -0.054
C -2.134 -0.952 -0.156
H -3.778 -1.917 0.736
C 3.056 1.429 -0.215
O 4.169 0.952 -0.138
O -0.580 0.823 -0.253
H -0.233 -0.910 0.825
H -2.195 -1.965 1.687

Rotational constants (GHz): 8.273, 0.714, 0.673

**CN1CC(CCO)C1, C6H13NO**

21
C6H13NO
H -3.050 0.465 -1.121
H -1.005 1.269 0.606
O -1.950 1.138 0.428
C 2.014 1.130 1.086
H -1.458 1.047 -1.577
H -1.630 -1.373 -1.790
C 0.335 -0.723 1.056
H 1.971 -0.502 -0.964
C -1.493 -0.961 -0.786
H 2.844 0.409 1.114
H 0.717 0.549 -1.674
H 2.328 1.997 0.506
H -2.128 -1.544 -0.115
C -0.037 -1.168 -0.374
C 0.967 -0.084 -0.824
H 1.804 1.457 2.103
H -0.463 -0.627 1.791
C -2.004 0.476 -0.819
N 0.823 0.559 0.500
H 1.155 -1.326 1.465
H 0.261 -2.187 -0.612

Rotational constants (GHz): 3.243, 1.602, 1.338

**CC(=O)C[C@@H](Cl)Cc1ccccc1, C11H13ClO**

26
C11H13ClO
H 1.977 -0.120 2.348
C 1.268 1.154 0.770
H -1.470 -0.950 -2.888
H 0.395 -1.343 -1.320
C -0.584 -1.080 -0.939
C 2.230 0.696 -0.304
H -4.083 -0.212 0.422
H -3.718 -0.375 -2.021
O 2.931 -0.284 -0.165
H 1.320 1.405 -2.087
C -2.049 -0.669 0.917
H 2.349 2.591 -1.302
H 1.684 2.064 1.210
C -2.898 -0.542 -1.337
H -2.214 -0.598 1.983
Cl 0.028 0.896 3.133
C -1.635 -0.862 -1.823
C -3.102 -0.450 0.036
H 3.088 1.227 -2.187
C 2.263 1.534 -1.553
H 1.167 -1.743 0.868
C 0.386 -1.177 1.376
C -0.775 -0.980 0.441
H 0.081 -1.746 2.254
C 1.039 0.122 1.857
H 0.321 1.440 0.310

Rotational constants (GHz): 0.816, 0.597, 0.405

**CC(=O)[C@@H](O)/C=C/OC(F)(F)F, C6H7F3O3**

19
C6H7F3O3
H -1.478 1.797 -1.312
H 2.466 0.379 -1.205
H -1.734 -0.723 0.332
H 2.620 1.910 -0.353
O -0.392 -2.035 1.290
C 0.203 0.110 0.582
F -2.387 -2.412 2.199
H 0.229 2.231 0.613
O 0.169 1.868 -2.378
H 1.192 -0.062 0.987
C -0.722 -0.832 0.688
C -0.089 1.430 -0.070
C -1.409 -2.906 1.441
F -0.931 -3.990 2.018
O -1.446 1.570 -0.371
C 0.741 1.604 -1.344
F -1.955 -3.249 0.274
H 2.694 1.870 -2.136
C 2.229 1.442 -1.255

Rotational constants (GHz): 2.110, 0.371, 0.353

**CC(C)[C@@H](C=O)CC1CCC1, C10H18O**

29
C10H18O
H 0.514 -1.636 -0.585
C 0.465 -0.697 -0.023
C -0.324 0.543 -2.127
H -0.315 -0.403 -2.680
C -1.926 -0.486 -0.541
H 2.299 -1.405 1.885
H 0.965 0.964 2.088
C 0.207 -0.977 1.442
C -1.434 1.423 -2.695
H -1.475 2.374 -2.160
H 1.086 2.128 -1.709
C 0.260 0.206 2.437
H -0.676 0.687 2.710
H -1.993 -1.426 -1.129
H -0.735 -1.514 1.576
H 1.725 -0.348 4.077
C 1.313 -1.661 2.276
H 1.860 0.578 -2.051
H 0.182 -1.218 4.094
O -2.866 -0.116 0.119
H -2.414 0.955 -2.610
H 1.155 1.516 -3.360
C 0.926 -0.744 3.456
H -0.669 1.143 -0.077
C 1.026 1.224 -2.318
H -1.254 1.637 -3.748
H 1.443 -0.223 -0.117
C -0.598 0.214 -0.650
H 1.256 -2.738 2.418

Rotational constants (GHz): 1.756, 0.617, 0.515

**C#C/C=C\O[C@@H](C=C)CC=C, C10H12O**

23
C10H12O
H -3.600 0.734 1.154
H -0.232 2.615 -2.760
C -2.526 0.814 1.218
H 2.147 -0.965 -1.386
H -0.352 -1.209 -1.189
H -2.266 -0.328 -0.546
H -1.083 2.736 4.017
H 1.163 -1.557 1.475
H 2.226 -3.713 1.075
H 2.712 -3.168 -0.623
H 0.520 0.314 -2.963
C -1.958 1.549 2.293
C 0.153 0.691 -2.015
C -1.495 2.181 3.212
C 1.646 -1.761 0.528
C 0.176 -0.297 -0.887
C -0.257 1.953 -1.908
H -0.624 2.347 -0.971
C 2.223 -2.943 0.316
C 1.602 -0.665 -0.490
O -0.450 0.223 0.284
H 2.071 0.242 -0.103
C -1.797 0.209 0.269

Rotational constants (GHz): 1.367, 0.679, 0.519